# Calculated electron affinities of radicals (isolated molecules, 298.15 K, ±0.03 eV)

radical: anion; electron affinity (eV)
- COC(=O)c1cccc(N[CH]S(C)(=O)=O)c1: COC(=O)c1cccc(N[CH-]S(C)(=O)=O)c1; 1.963
- COC(=O)c1cccc([N]Cc2ccccc2)c1: COC(=O)c1cccc([N-]Cc2ccccc2)c1; 2.151
- COC(=O)c1cccc([N]CSC)c1: COC(=O)c1cccc([N-]CSC)c1; 2.206
- COC(=O)c1cccc([N]CS)c1: COC(=O)c1cccc([N-]CS)c1; 2.260
- COC(=O)c1cccc([N]CS(C)(=O)=O)c1: COC(=O)c1cccc([N-]CS(C)(=O)=O)c1; 2.572
- [CH2]S(=O)(=O)CNc1cccc(C(=O)OC)c1: [CH2-]S(=O)(=O)CNc1cccc(C(=O)OC)c1; 2.581
- COC(=O)c1cccc(NC[S])c1: COC(=O)c1cccc(NC[S-])c1; 2.588